Relaxed molecules: calculated positions (Å); atoms in the order of the SMILES, hydrogens last

O=C(O)C/C=C/OCC1CC1

atom x y z
O1 2.56 2.51 0.87
C2 3.11 2.13 -0.14
O3 4.38 2.45 -0.44
C4 2.48 1.30 -1.23
C5 1.17 0.71 -0.84
C6 0.96 -0.60 -0.91
O7 -0.16 -1.28 -0.59
C8 -1.26 -0.50 -0.14
C9 -2.40 -1.41 0.17
C10 -3.40 -0.97 1.20
C11 -2.45 -2.09 1.50
H12 4.70 3.00 0.29
H13 2.39 1.97 -2.09
H14 3.20 0.53 -1.52
H15 0.41 1.39 -0.48
H16 1.73 -1.28 -1.25
H17 -1.52 0.22 -0.92
H18 -0.97 0.06 0.76
H19 -2.78 -1.96 -0.68
H20 -4.44 -1.21 1.03
H21 -3.23 -0.02 1.68
H22 -1.64 -1.88 2.18
H23 -2.84 -3.09 1.55

Bonds of each atom but hydrogen, with their lengths:
O1: C2 1.21
C2: O1 1.21, O3 1.34, C4 1.51
O3: C2 1.34, H12 0.97
C4: C2 1.51, C5 1.49, H13 1.09, H14 1.09
C5: C4 1.49, C6 1.33, H15 1.08
C6: C5 1.33, O7 1.35, H16 1.08
O7: C6 1.35, C8 1.42
C8: O7 1.42, C9 1.49, H17 1.09, H18 1.10
C9: C8 1.49, C10 1.50, C11 1.49, H19 1.08
C10: C9 1.50, C11 1.50, H20 1.08, H21 1.08
C11: C9 1.49, C10 1.50, H22 1.08, H23 1.07

CC[C@H](C)O[N+](=O)[O-]

atom x y z
C1 0.79 -0.09 2.04
C2 1.15 -0.11 0.57
C3 -0.06 -0.26 -0.35
C4 0.32 -0.36 -1.81
O5 -0.84 0.94 -0.11
N6 -2.18 0.85 -0.48
O7 -2.59 -0.21 -0.89
O8 -2.77 1.88 -0.33
H9 0.25 -0.99 2.33
H10 0.15 0.77 2.28
H11 1.68 -0.02 2.66
H12 1.82 -0.94 0.35
H13 1.68 0.80 0.29
H14 -0.66 -1.11 -0.04
H15 0.90 0.52 -2.10
H16 0.92 -1.25 -1.97
H17 -0.57 -0.42 -2.44

Bonds of each atom but hydrogen, with their lengths:
C1: C2 1.51, H9 1.09, H10 1.10, H11 1.09
C2: C1 1.51, C3 1.53, H12 1.09, H13 1.09
C3: C2 1.53, C4 1.51, O5 1.45, H14 1.09
C4: C3 1.51, H15 1.09, H16 1.09, H17 1.09
O5: C3 1.45, N6 1.39
N6: O5 1.39, O7 1.21, O8 1.20
O7: N6 1.21
O8: N6 1.20

C[S@](=O)[C@@H]1CC[C@H]1c1ccccc1

atom x y z
C1 0.26 2.77 0.11
S2 -1.11 2.44 1.22
O3 -0.52 2.24 2.57
C4 -1.50 0.80 0.59
C5 -2.53 0.01 1.42
C6 -1.67 -1.25 1.21
C7 -0.47 -0.33 0.87
C8 0.50 -0.73 -0.20
C9 1.87 -0.77 0.07
C10 2.78 -1.14 -0.91
C11 2.34 -1.46 -2.19
C12 0.98 -1.42 -2.47
C13 0.07 -1.05 -1.48
H14 1.01 1.99 0.22
H15 0.67 3.74 0.41
H16 -0.11 2.82 -0.91
H17 -1.76 0.89 -0.46
H18 -2.51 0.34 2.46
H19 -3.56 0.00 1.06
H20 -1.55 -1.92 2.05
H21 -1.99 -1.81 0.33
H22 0.06 -0.07 1.79
H23 2.22 -0.52 1.07
H24 3.84 -1.17 -0.68
H25 3.05 -1.74 -2.96
H26 0.62 -1.66 -3.46
H27 -0.99 -1.03 -1.72

Bonds of each atom but hydrogen, with their lengths:
C1: S2 1.79, H14 1.09, H15 1.09, H16 1.09
S2: C1 1.79, O3 1.49, C4 1.80
O3: S2 1.49
C4: S2 1.80, C5 1.54, C7 1.55, H17 1.09
C5: C4 1.54, C6 1.54, H18 1.09, H19 1.09
C6: C5 1.54, C7 1.55, H20 1.08, H21 1.09
C7: C4 1.55, C6 1.55, C8 1.50, H22 1.09
C8: C7 1.50, C9 1.40, C13 1.39
C9: C8 1.40, C10 1.39, H23 1.09
C10: C9 1.39, C11 1.39, H24 1.09
C11: C10 1.39, C12 1.39, H25 1.08
C12: C11 1.39, C13 1.39, H26 1.08
C13: C8 1.39, C12 1.39, H27 1.09